**Conformers of CCc1csc(C(=O)O)n1 (computed, isolated molecules, atoms numbered as in the SMILES, hydrogens last, ±0.1 kcal/mol)**

conformer: shape, ΔE (kcal/mol)
1: C1-C2-C3-C4 -114°; S5-C6-C7-O8 1°; C6-C7-O9-H17 0°; hydrogen bond O9-H···N10 2.11 Å, 0.00
2: C1-C2-C3-C4 -116°; S5-C6-C7-O8 1°; C6-C7-O9-H17 180°, 2.10
3: C1-C2-C3-C4 -116°; S5-C6-C7-O8 -180°; C6-C7-O9-H17 -180°, 3.06